**Computed enthalpies of isomers (gas phase, 298.15 K)**

C14H27N (±0.7 kcal/mol):

isomer	enthalpy above the lowest of these (kcal/mol)
C1CCC(CCC[C@H]2CCCCN2)CC1	2.5
CC[C@H]1C[C@H]2CCC[C@H]2N[C@@H](C(C)C)C1	0.0

C10H11NO2S (±0.2 kcal/mol):

isomer	enthalpy above the lowest of these (kcal/mol)
COc1ccc(/C=N\C(=O)CS)cc1	2.8
COc1ccc(/C=N/C(=O)CS)cc1	0.0

C10H9ClO2 (±0.6 kcal/mol):

isomer	enthalpy above the lowest of these (kcal/mol)
C=C/C=C(/C(=O)CCl)c1ccco1	47.9
O=C(CCl)C(=O)Cc1ccccc1	16.6
C/C(=C\C(=O)O)c1ccc(Cl)cc1	0.6
O=C1C[C@H](c2ccc(Cl)cc2)CO1	0.0